Binding of pairs of molecules (calculated, gas phase, best geometry found, against the relaxed molecules far apart, ±0.4 kJ/mol)

pair	energy gained on contact (kJ/mol)
C[S@@](=O)CCN with ethylene, C=C	11.1
C#CC(=C)C with methanol, CO	19.2
hydrogen fluoride, F with toluene, Cc1ccccc1	20.3
Cc1cnco1 with fluoroform, FC(F)F	20.3
FCCBr with acetonitrile, CC#N	22.5
CC(C#N)C#N with hydrogen fluoride, F	31.1
C=C(C)[N+](=O)[O-] with formamide, NC=O	32.7
CP(C)[C@@H]1CO1 with phenol, Oc1ccccc1	38.4